Proton affinities, computed (isolated molecules, 298.15 K, ±2 kJ/mol):

NCC1CC(=O)N1:

| ion formed | atom | proton affinity (kJ/mol) |
| --- | --- | --- |
| [NH3+]CC1CC(=O)N1 | N | 896.3 |
| NCC1CC(=[OH+])N1 | O | 881.4 |

CC(C)CSSCc1ccc([N+](=O)[O-])cc1:

| ion formed | atom | proton affinity (kJ/mol) |
| --- | --- | --- |
| CC(C)C[SH+]SCc1ccc([N+](=O)[O-])cc1 | S | 812.7 |
| CC(C)CS[SH+]Cc1ccc([N+](=O)[O-])cc1 | S | 801.2 |

N#Cc1cc(Cl)[nH]n1:

| ion formed | atom | proton affinity (kJ/mol) |
| --- | --- | --- |
| N#Cc1cc(Cl)[nH][nH+]1 | N | 815.4 |
| [NH+]#Cc1cc(Cl)[nH]n1 | N | 794.3 |

Nc1ccc(CC(O)=Cc2cccs2)cc1:

| ion formed | atom | proton affinity (kJ/mol) |
| --- | --- | --- |
| [NH3+]c1ccc(CC(O)=Cc2cccs2)cc1 | N | 890.9 |
| Nc1ccc(CC([OH2+])=Cc2cccs2)cc1 | O | 819.9 |